Computed enthalpies of homolysis of COC(=O)c1ccc(OC)cn1 (gas phase, 298.15 K, ±2 kJ/mol)

bond	radicals formed	enthalpy of homolysis (kJ/mol)
C-O	COC(=O)c1ccc([O])cn1 + methyl radical, [CH3]	280.0
C-O	methyl radical, [CH3] + COc1ccc(C([O])=O)nc1	364.2
C-H	[CH2]Oc1ccc(C(=O)OC)nc1 + hydrogen atom, [H]	411.2
C-H	[CH2]OC(=O)c1ccc(OC)cn1 + hydrogen atom, [H]	414.2
C-O	methoxy radical, C[O] + COc1ccc([C]=O)nc1	418.8
C-C	CO[C]=O + COc1cc[c]nc1	426.3
C-O	COC(=O)c1cc[c]cn1 + methoxy radical, C[O]	429.7
C-H	COC(=O)c1ccc(OC)[c]n1 + hydrogen atom, [H]	442.0
C-H	COC(=O)c1c[c]c(OC)cn1 + hydrogen atom, [H]	470.2
C-H	COC(=O)c1[c]cc(OC)cn1 + hydrogen atom, [H]	478.1